**Calculated effects of one substituent (gas phase, 298.15 K, ±0.02 eV)**

**Bond dissociation enthalpy**

substituent	molecule	product	bond dissociation enthalpy (eV)
tert-butyl	CCNS(=O)(=O)CC(C)(C)C	C[CH]NS(=O)(=O)CC(C)(C)C + [H]	4.081
hydroxy	CCNS(=O)(=O)CO	C[CH]NS(=O)(=O)CO + [H]	4.085
fluoro	CCNS(=O)(=O)CF	C[CH]NS(=O)(=O)CF + [H]	4.087
H	CCNS(C)(=O)=O	C[CH]NS(C)(=O)=O + [H]	4.091
cyano	CCNS(=O)(=O)CC#N	C[CH]NS(=O)(=O)CC#N + [H]	4.092
formyl	CCNS(=O)(=O)CC=O	C[CH]NS(=O)(=O)CC=O + [H]	4.095
nitro	CCNS(=O)(=O)C[N+](=O)[O-]	C[CH]NS(=O)(=O)C[N+](=O)[O-] + [H]	4.095
amino	CCNS(=O)(=O)CN	C[CH]NS(=O)(=O)CN + [H]	4.126

**Deprotonation enthalpy**

substituent	molecule	product	deprotonation enthalpy (eV)
4-methoxyphenyl	COc1ccc(CC(=O)NCC2CO2)cc1	COc1ccc([CH-]C(=O)NCC2CO2)cc1	15.567
methylthio	CSCC(=O)NCC1CO1	CS[CH-]C(=O)NCC1CO1	15.609
4-methylphenyl	Cc1ccc(CC(=O)NCC2CO2)cc1	Cc1ccc([CH-]C(=O)NCC2CO2)cc1	15.630
trimethylsilyl	C[Si](C)(C)CC(=O)NCC1CO1	C[Si](C)(C)[CH-]C(=O)NCC1CO1	15.698
methoxymethyl	COCCC(=O)NCC1CO1	COC[CH-]C(=O)NCC1CO1	15.894
H	CC(=O)NCC1CO1	[CH2-]C(=O)NCC1CO1	16.158

substituent	molecule	product	deprotonation enthalpy (eV)
methoxycarbonyl	COC(=O)C(N)C(=O)NCS	COC(=O)[C-](N)C(=O)NCS	14.805
vinyl	C=CC(N)C(=O)NCS	C=C[C-](N)C(=O)NCS	15.224
hydroxymethyl	NC(CO)C(=O)NCS	N[C-](CO)C(=O)NCS	15.711
acetoxy	CC(=O)OC(N)C(=O)NCS	CC(=O)O[C-](N)C(=O)NCS	15.754
isopropyl	CC(C)C(N)C(=O)NCS	CC(C)[C-](N)C(=O)NCS	15.995
methyl	CC(N)C(=O)NCS	C[C-](N)C(=O)NCS	16.052
methoxy	COC(N)C(=O)NCS	CO[C-](N)C(=O)NCS	16.115
tert-butyl	CC(C)(C)C(N)C(=O)NCS	CC(C)(C)[C-](N)C(=O)NCS	16.172